**Conformers (calculated, gas phase, atoms numbered as in the SMILES, hydrogens last, ±0.4 kJ/mol)**

NCC=C=CCc1ccco1

conformer: shape, ΔE (kJ/mol)
- 1: H12-N1-C2-C3 -59°; N1-C2-C3-C4 -1°; C4-C5-C6-C7 107°; C5-C6-C7-C8 -112°, 0.00
- 2: H12-N1-C2-C3 -58°; N1-C2-C3-C4 -1°; C4-C5-C6-C7 123°; C5-C6-C7-C8 -113°, 1.47
- 3: H12-N1-C2-C3 -62°; N1-C2-C3-C4 -117°; C4-C5-C6-C7 -121°; C5-C6-C7-C8 114°, 3.41

NCCC=C=CCC(=O)O

- 1: H11-N1-C2-C3 55°; N1-C2-C3-C4 65°; C2-C3-C4-C5 -121°; C5-C6-C7-C8 -21°; C6-C7-C8-O9 -90°; hydrogen bond O10-H···N1 1.85 Å, 0.00
- 2: H11-N1-C2-C3 -78°; N1-C2-C3-C4 54°; C2-C3-C4-C5 -96°; C5-C6-C7-C8 -101°; C6-C7-C8-O9 -106°; hydrogen bond O10-H···N1 1.88 Å, 3.68
- 3: H11-N1-C2-C3 -67°; N1-C2-C3-C4 -179°; C2-C3-C4-C5 -1°; C5-C6-C7-C8 -124°; C6-C7-C8-O9 -4°, 15.24
- 4: H11-N1-C2-C3 -59°; N1-C2-C3-C4 -178°; C2-C3-C4-C5 -113°; C5-C6-C7-C8 -131°; C6-C7-C8-O9 -9°, 15.92
- 5: H11-N1-C2-C3 -178°; N1-C2-C3-C4 176°; C2-C3-C4-C5 114°; C5-C6-C7-C8 130°; C6-C7-C8-O9 11°, 16.48